# Conformers of COC[C@H]1CC[C@H](S)C1, calculated (gas phase, atoms numbered as in the SMILES, hydrogens last, ±0.4 kJ/mol)

conformer	shape	energy above the lowest (kJ/mol)
1	C1-O2-C3-C4 -179°; O2-C3-C4-C5 -63°; C6-C7-S8-H21 -61°	0.0
2	C1-O2-C3-C4 179°; O2-C3-C4-C5 -63°; C6-C7-S8-H21 65°	0.6
3	C1-O2-C3-C4 -180°; O2-C3-C4-C5 59°; C6-C7-S8-H21 66°	2.7
4	C1-O2-C3-C4 180°; O2-C3-C4-C5 -59°; C6-C7-S8-H21 179°	3.6
5	C1-O2-C3-C4 180°; O2-C3-C4-C5 62°; C6-C7-S8-H21 176°	4.3